## Bonds broken and formed (computed, isolated molecules, 298.15 K, bond dissociation enthalpies in kJ/mol, from a machine-learned potential, ±3 kJ/mol)

COS(=O)(=O)OCc1ccc(C(F)(F)F)cc1 + C → CCOS(=O)(=O)OC + FC(F)(F)c1ccccc1
Broken: C-C in COS(=O)(=O)OCc1ccc(C(F)(F)F)cc1 436.4, C-H in C 438.0
Formed: C-C in CCOS(=O)(=O)OC 386.4, C-H in FC(F)(F)c1ccccc1 473.1
ΔH = 874.4 - 859.5 = 14.9 kJ/mol

CC(=O)c1ccc(OS(C)(=O)=O)cc1 + [H][H] → CS(=O)(=O)Oc1ccc(C=O)cc1 + C
Broken: C-C in CC(=O)c1ccc(OS(C)(=O)=O)cc1 358.0, H-H in [H][H] 435.4
Formed: C-H in CS(=O)(=O)Oc1ccc(C=O)cc1 381.9, C-H in C 438.0
ΔH = 793.4 - 819.9 = -26.5 kJ/mol